## Computed bonds broken and formed (gas phase, 298.15 K, bond dissociation enthalpies in kJ/mol, ±1.9 kJ/mol)

C=C(C)C=CCCl + ammonia (N) → NC=CCCl + propene (C=CC); broken C-C in C=C(C)C=CCCl 479, N-H in ammonia (N) 449; formed C-N in NC=CCCl 436, C-H in propene (C=CC) 450; ΔH 928 - 886 = 42 kJ/mol